## Computed proton affinity by substituent (isolated molecules, 298.15 K, machine-learned potential, ±0.5 kcal/mol)

substituent: molecule; product; proton affinity (kcal/mol)
mercapto: CC(C)(C)CC(N)(O)S; CC(C)(C)CC([NH3+])(O)S; 215.5
4-cyanophenyl: CC(C)(C)CC(N)(O)c1ccc(C#N)cc1; CC(C)(C)CC([NH3+])(O)c1ccc(C#N)cc1; 216.3
H: CC(C)(C)CC(N)O; CC(C)(C)CC([NH3+])O; 218.7
carbamoyl: CC(C)(C)CC(N)(O)C(N)=O; CC(C)(C)CC([NH3+])(O)C(N)=O; 220.2
amino: CC(C)(C)CC(N)(N)O; CC(C)(C)CC(N)([NH3+])O; 222.0
methoxymethyl: COCC(N)(O)CC(C)(C)C; COCC([NH3+])(O)CC(C)(C)C; 226.3